# Conformers (computed, isolated molecules, atoms numbered as in the SMILES, hydrogens last, ±0.1 kcal/mol)

## N#CC[C@@H]1CCC=C[C@@H]1c1ccc(N)cc1

conformer,shape,relative energy (kcal/mol)
1,C2-C3-C4-C5 -175°; C8-C9-C10-C11 140°; C12-C13-N14-H29 -27°,0.00
2,C2-C3-C4-C5 -63°; C8-C9-C10-C11 140°; C12-C13-N14-H29 -156°,0.72
3,C2-C3-C4-C5 -63°; C8-C9-C10-C11 140°; C12-C13-N14-H29 157°,0.73
4,C2-C3-C4-C5 -54°; C8-C9-C10-C11 -30°; C12-C13-N14-H29 -27°,0.93

## N#CC[C@@H]1CCC=C[C@H]1c1ccc(N)cc1

conformer,shape,relative energy (kcal/mol)
1,C2-C3-C4-C5 63°; C8-C9-C10-C11 50°; C12-C13-N14-H29 -27°,0.00
2,C2-C3-C4-C5 -62°; C8-C9-C10-C11 53°; C12-C13-N14-H29 -26°,0.59
3,C2-C3-C4-C5 -172°; C8-C9-C10-C11 -152°; C12-C13-N14-H29 27°,1.42
4,C2-C3-C4-C5 -55°; C8-C9-C10-C11 -152°; C12-C13-N14-H29 -156°,1.58
5,C2-C3-C4-C5 -160°; C8-C9-C10-C11 57°; C12-C13-N14-H29 28°,2.62

## N#Cc1ccc([C@@H]2C=CCC[C@H]2C(=O)O)cc1

conformer,shape,relative energy (kcal/mol)
1,C5-C6-C7-C8 -139°; C11-C12-C13-O14 88°; C12-C13-O15-H28 177°,0.00
2,C5-C6-C7-C8 28°; C11-C12-C13-O14 135°; C12-C13-O15-H28 -177°,1.40
3,C5-C6-C7-C8 28°; C11-C12-C13-O14 -10°; C12-C13-O15-H28 178°,1.47

## N#Cc1ccc([C@@H]2C=CCC[C@@H]2C2CC2)cc1

conformer,shape,relative energy (kcal/mol)
1,C5-C6-C7-C8 37°; C11-C12-C13-C14 156°,0.00
2,C5-C6-C7-C8 33°; C11-C12-C13-C14 76°,0.69
3,C5-C6-C7-C8 39°; C11-C12-C13-C14 42°,1.91

## N#Cc1ccc([C@@H]2C=CCC[C@H]2C2CC2)cc1

conformer,shape,relative energy (kcal/mol)
1,C5-C6-C7-C8 51°; C11-C12-C13-C14 -80°,0.00
2,C5-C6-C7-C8 27°; C11-C12-C13-C14 -81°,0.83
3,C5-C6-C7-C8 50°; C11-C12-C13-C14 -31°,1.71

## N#Cc1ccc([C@@H]2C=CCC[C@H]2CF)cc1

conformer,shape,relative energy (kcal/mol)
1,C5-C6-C7-C8 47°; C11-C12-C13-F14 64°,0.00
2,C5-C6-C7-C8 29°; C11-C12-C13-F14 -173°,0.90
3,C5-C6-C7-C8 57°; C11-C12-C13-F14 -176°,2.09
4,C5-C6-C7-C8 -150°; C11-C12-C13-F14 71°,3.28